**Computed bonds broken and formed (isolated molecules, 298.15 K, bond dissociation enthalpies in kJ/mol, ±2 kJ/mol)**

C#CC1CCCC1C + CCl (chloromethane) → CC (ethane) + C#CC1CCCC1Cl
Broken: C-C in C#CC1CCCC1C 370.0, C-Cl in CCl (chloromethane) 349.7
Formed: C-C in CC (ethane) 376.5, C-Cl in C#CC1CCCC1Cl 351.2
ΔH = 719.7 - 727.7 = -8.0 kJ/mol

C#CC1CCCC1C#C + ClCl (chlorine) → C#CC1CCCC1Cl + C#CCl (chloroacetylene)
Broken: C-C in C#CC1CCCC1C#C 511.0, Cl-Cl in ClCl (chlorine) 242.0
Formed: C-Cl in C#CC1CCCC1Cl 351.2, C-Cl in C#CCl (chloroacetylene) 458.6
ΔH = 753.0 - 809.8 = -56.8 kJ/mol